## Proton affinities (computed, isolated molecules, 298.15 K, from a machine-learned potential, ±0.5 kcal/mol)

### O=C(O)COC(=O)C=CS

ion formed	atom	proton affinity (kcal/mol)
O=C(O)COC(=[OH+])C=CS	O	204.9
O=C(O)C[OH+]C(=O)C=CS	O	185.7

### O=CC=CC(=O)OCc1ccc(C(F)(F)F)cc1

ion formed	atom	proton affinity (kcal/mol)
O=CC=CC(=[OH+])OCc1ccc(C(F)(F)F)cc1	O	204.9

### C#CCC=CC=C=O

ion formed	atom	proton affinity (kcal/mol)
C#CCC=CC=C=[OH+]	O	163.8

### C=C(C)C=CC=C=O

ion formed	atom	proton affinity (kcal/mol)
C=C(C)C=CC=C=[OH+]	O	165.0

### C=CCC=CC=C=O

ion formed	atom	proton affinity (kcal/mol)
C=CCC=CC=C=[OH+]	O	165.2

### CC(=O)C=CC=C=O

ion formed	atom	proton affinity (kcal/mol)
CC(=[OH+])C=CC=C=O	O	214.5

### CC(=O)CC=CC=C=O

ion formed	atom	proton affinity (kcal/mol)
CC(=[OH+])CC=CC=C=O	O	200.4

### CC(=O)OC=CC=C=O

ion formed	atom	proton affinity (kcal/mol)
CC(=[OH+])OC=CC=C=O	O	195.7
CC(=O)[OH+]C=CC=C=O	O	176.3
CC(=O)OC=CC=C=[OH+]	O	163.5